# Geometry (computed, isolated molecules, Å, at the energy minimum)

## CN1C[C@@H](C(C)(C)C)C[C@@H]([Si](C)(C)C)C1, C13H29NSi

Rotational constants (GHz): 0.716, 0.332, 0.261

44
CN1C[C@@H](C(C)(C)C)C[C@@H]([Si](C)(C)C)C1
C -1.05 3.45 0.19
N -0.91 2.07 -0.25
C 0.47 1.83 -0.68
C 0.64 0.42 -1.23
C 2.04 0.16 -1.84
C 2.29 1.14 -2.99
C 2.10 -1.26 -2.41
C 3.16 0.32 -0.81
C 0.22 -0.58 -0.15
C -1.19 -0.29 0.37
Si -1.74 -1.50 1.69
C -3.50 -1.11 2.20
C -0.62 -1.39 3.19
C -1.66 -3.24 1.00
C -1.28 1.16 0.82
H -0.40 3.69 1.04
H -0.80 4.12 -0.63
H -2.08 3.63 0.49
H 1.16 1.98 0.17
H 0.71 2.58 -1.43
H -0.08 0.32 -2.06
H 1.49 1.09 -3.72
H 3.23 0.88 -3.50
H 2.38 2.17 -2.64
H 2.05 -2.01 -1.63
H 1.27 -1.43 -3.10
H 3.03 -1.40 -2.96
H 4.12 0.10 -1.28
H 3.04 -0.37 0.03
H 3.21 1.33 -0.41
H 0.27 -1.60 -0.54
H 0.93 -0.53 0.68
H -1.89 -0.41 -0.47
H -3.57 -0.13 2.68
H -3.87 -1.85 2.92
H -4.17 -1.12 1.34
H -0.94 -2.11 3.96
H -0.65 -0.40 3.64
H 0.41 -1.62 2.94
H -0.63 -3.53 0.77
H -2.24 -3.32 0.08
H -2.06 -3.96 1.71
H -2.30 1.41 1.13
H -0.62 1.32 1.70

## CN1C[C@@](C)(C#N)O[C@]1(C)F, C7H11FN2O

Rotational constants (GHz): 1.728, 0.884, 0.856

22
CN1C[C@@](C)(C#N)O[C@]1(C)F
C 2.37 -0.27 -0.17
N 0.92 -0.38 -0.24
C 0.27 0.66 -1.00
C -1.19 0.41 -0.63
C -2.07 1.65 -0.59
C -1.78 -0.61 -1.53
N -2.25 -1.37 -2.25
O -1.11 -0.16 0.69
C 0.22 -0.40 1.00
C 0.36 -1.65 1.82
F 0.65 0.67 1.81
H 2.77 -0.36 -1.17
H 2.77 -1.08 0.43
H 2.68 0.69 0.27
H 0.45 0.55 -2.07
H 0.56 1.67 -0.68
H -1.63 2.37 0.10
H -3.07 1.39 -0.25
H -2.13 2.09 -1.59
H 0.02 -2.50 1.24
H -0.24 -1.55 2.72
H 1.40 -1.80 2.11

## CN1C[C@@](C)(O)CO[C@@H]1Cl, C6H12ClNO2

Rotational constants (GHz): 1.762, 0.911, 0.790

22
CN1C[C@@](C)(O)CO[C@@H]1Cl
C 2.21 1.41 -0.15
N 1.08 0.56 -0.47
C -0.02 0.70 0.49
C -1.22 -0.09 -0.03
C -2.37 -0.07 0.95
O -1.69 0.49 -1.23
C -0.76 -1.52 -0.29
O 0.37 -1.53 -1.17
C 1.42 -0.77 -0.75
Cl 2.20 -1.62 0.76
H 2.64 1.18 0.83
H 2.99 1.27 -0.90
H 1.89 2.45 -0.17
H 0.28 0.34 1.48
H -0.29 1.75 0.55
H -3.21 -0.62 0.55
H -2.07 -0.51 1.90
H -2.68 0.96 1.12
H -0.94 0.56 -1.83
H -0.49 -2.02 0.64
H -1.54 -2.08 -0.81
H 2.21 -0.83 -1.48

## CN1C[C@@](C)(O)CO[C@H]1Cl, C6H12ClNO2

Rotational constants (GHz): 1.742, 0.902, 0.785

22
CN1C[C@@](C)(O)CO[C@H]1Cl
C 1.55 1.91 -0.73
N 0.45 0.98 -0.48
C 0.89 -0.29 0.07
C -0.29 -1.25 0.18
C -0.74 -1.73 -1.18
O 0.10 -2.41 0.91
C -1.41 -0.54 0.92
O -1.71 0.72 0.32
C -0.63 1.55 0.19
Cl -0.13 2.15 1.94
H 1.15 2.83 -1.15
H 2.22 1.46 -1.46
H 2.10 2.14 0.18
H 1.65 -0.71 -0.59
H 1.34 -0.14 1.06
H -1.57 -2.43 -1.07
H 0.08 -2.24 -1.69
H -1.07 -0.89 -1.79
H 0.42 -2.13 1.77
H -2.33 -1.11 0.89
H -1.12 -0.37 1.97
H -0.95 2.48 -0.27

## CN1C[C@@H](/C=C\c2cccc3cnoc23)CC[C@H]1Cn1cccn1, C19H22N4O

Rotational constants (GHz): 0.559, 0.114, 0.109

46
CN1C[C@@H](/C=C\c2cccc3cnoc23)CC[C@H]1Cn1cccn1
C -2.09 1.39 -1.17
N -1.93 -0.06 -1.23
C -1.76 -0.65 0.09
C -0.38 -0.41 0.72
C -0.32 -1.09 2.05
C -0.09 -0.54 3.25
C 0.20 0.87 3.54
C -0.40 1.51 4.62
C -0.15 2.85 4.96
C 0.74 3.62 4.23
C 1.38 3.00 3.16
C 2.37 3.36 2.19
N 2.67 2.37 1.40
O 1.88 1.28 1.79
C 1.11 1.67 2.84
C 0.69 -0.93 -0.23
C 0.54 -0.28 -1.60
C -0.87 -0.46 -2.17
C -1.15 -1.89 -2.63
N -0.19 -2.33 -3.61
C 0.80 -3.24 -3.45
C 1.53 -3.24 -4.62
C 0.89 -2.29 -5.43
N -0.15 -1.73 -4.81
H -2.92 1.62 -0.51
H -1.20 1.92 -0.81
H -2.32 1.76 -2.17
H -1.93 -1.73 0.02
H -2.55 -0.25 0.74
H -0.24 0.66 0.85
H -0.52 -2.16 2.03
H -0.16 -1.18 4.12
H -1.11 0.95 5.22
H -0.67 3.29 5.80
H 0.94 4.65 4.49
H 2.88 4.30 2.05
H 0.59 -2.02 -0.32
H 1.68 -0.73 0.17
H 1.27 -0.67 -2.31
H 0.75 0.79 -1.51
H -0.98 0.17 -3.06
H -1.11 -2.60 -1.80
H -2.15 -1.93 -3.06
H 0.90 -3.79 -2.54
H 2.39 -3.85 -4.86
H 1.14 -1.98 -6.43

## CN1CC(/C=N\O)(/C=N\O)[C@@H]2N[C@@H](C(C)(C)CCN)CC[C@@]21O, C15H29N5O3

Rotational constants (GHz): 0.370, 0.221, 0.178

52
CN1CC(/C=N\O)(/C=N\O)[C@@H]2N[C@@H](C(C)(C)CCN)CC[C@@]21O
C 4.46 0.79 0.57
N 3.17 0.49 -0.00
C 3.19 -0.48 -1.09
C 1.70 -0.73 -1.34
C 1.11 0.48 -2.03
N -0.06 0.61 -2.54
O -0.82 -0.56 -2.43
C 1.49 -1.95 -2.21
N 1.82 -3.17 -2.03
O 2.43 -3.42 -0.78
C 1.23 -0.85 0.15
N -0.18 -0.81 0.50
C -0.81 0.48 0.79
C -2.31 0.28 1.12
C -2.92 1.58 1.65
C -2.51 -0.82 2.17
C -3.08 -0.13 -0.16
C -3.22 0.96 -1.21
N -3.41 0.36 -2.54
C -0.01 1.14 1.90
C 1.39 1.42 1.37
C 2.11 0.15 0.92
O 2.66 -0.51 2.07
H 4.95 -0.09 1.00
H 4.35 1.53 1.36
H 5.11 1.20 -0.20
H 3.70 -0.05 -1.96
H 3.69 -1.42 -0.82
H 1.71 1.38 -2.09
H -1.72 -0.28 -2.69
H 1.03 -1.80 -3.17
H 2.59 -4.36 -0.83
H 1.59 -1.83 0.45
H -0.70 -1.30 -0.21
H -0.77 1.17 -0.07
H -2.57 1.79 2.66
H -4.00 1.49 1.69
H -2.67 2.43 1.02
H -1.94 -0.61 3.07
H -2.20 -1.79 1.79
H -3.57 -0.87 2.44
H -2.59 -1.00 -0.62
H -4.08 -0.47 0.14
H -4.04 1.63 -0.94
H -2.31 1.56 -1.27
H -4.20 -0.28 -2.53
H -3.62 1.07 -3.23
H 0.02 0.49 2.78
H -0.46 2.08 2.21
H 1.31 2.08 0.51
H 2.02 1.91 2.12
H 1.94 -0.97 2.51